**Acidities, computed (isolated molecules, 298.15 K, ±0.02 eV)**

C[Si](C)(C)N1CC1C(N)=O:

| ion formed | atom | deprotonation enthalpy (eV) |
| --- | --- | --- |
| C[Si](C)(C)N1CC1C([NH-])=O | N | 15.705 |
| C[Si](C)(C)N1C[C-]1C(N)=O | C | 16.550 |

Oc1cc2ccc(Br)cc2o1:

| ion formed | atom | deprotonation enthalpy (eV) |
| --- | --- | --- |
| [O-]c1cc2ccc(Br)cc2o1 | O | 13.979 |

C#CCC(O)CN(C)C:

| ion formed | atom | deprotonation enthalpy (eV) |
| --- | --- | --- |
| C#CCC([O-])CN(C)C | O | 15.978 |
| [C-]#CCC(O)CN(C)C | C | 16.202 |

C=Cc1cc(SC)n[nH]1:

| ion formed | atom | deprotonation enthalpy (eV) |
| --- | --- | --- |
| C=Cc1cc(SC)n[n-]1 | N | 14.902 |

CC(=O)CNC(=O)NCC(C)C:

| ion formed | atom | deprotonation enthalpy (eV) |
| --- | --- | --- |
| CC(=O)C[N-]C(=O)NCC(C)C | N | 15.251 |
| CC(=O)CNC(=O)[N-]CC(C)C | N | 15.328 |
| CC(=O)[CH-]NC(=O)NCC(C)C | C | 15.439 |
| [CH2-]C(=O)CNC(=O)NCC(C)C | C | 15.474 |

Nc1nnc(S(=O)(=O)C2CCCOC2)c(OC(F)(F)F)n1:

| ion formed | atom | deprotonation enthalpy (eV) |
| --- | --- | --- |
| [NH-]c1nnc(S(=O)(=O)C2CCCOC2)c(OC(F)(F)F)n1 | N | 14.274 |
| Nc1nnc(S(=O)(=O)[C-]2CCCOC2)c(OC(F)(F)F)n1 | C | 15.339 |

COC(=O)CS(C)(=O)=O:

| ion formed | atom | deprotonation enthalpy (eV) |
| --- | --- | --- |
| COC(=O)[CH-]S(C)(=O)=O | C | 14.819 |
| [CH2-]S(=O)(=O)CC(=O)OC | C | 15.701 |